Computed heats of reaction (gas phase, 298.15 K, from a machine-learned potential, ±3 kJ/mol)

reaction	ΔH (kJ/mol)
CC(=O)CC(C)(C)C(=O)O + hydrogen cyanide (C#N) ⇌ CC(O)(C#N)CC(C)(C)C(=O)O	-33.5
CC(=O)CC(C)(C)C(=O)O + methylamine (CN) ⇌ CNC(=O)C(C)(C)CC(C)=O + water (O)	-30.5
CC(=O)CC(C)(C)C(=O)O + chlorine (ClCl) ⇌ CC(=O)C(Cl)C(C)(C)C(=O)O + hydrogen chloride (Cl)	-111.4
CC(=O)CC(C)(C)C(=O)O + hydroxylamine (NO) ⇌ CC(CC(C)(C)C(=O)O)=NO + water (O)	-41.8
CC(=O)CC(C)(C)C(C)(C)C + methylamine (CN) ⇌ CN=C(C)CC(C)(C)C(C)(C)C + water (O)	0.5
CC(=O)CC(C)(C)C(C)(C)C + methane (C) ⇌ CC(=O)CC(C)(C)C + isobutane (CC(C)C)	-5.9
CC(=O)CC(C)(C)C(C)(C)C + chlorine (ClCl) ⇌ CC(C)(C)C(C)(C)CC(=O)CCl + hydrogen chloride (Cl)	-103.8
CC(=O)CC(C)(C)C(C)(C)C + water (O) ⇌ CC(O)(O)CC(C)(C)C(C)(C)C	-9.9
CC(=O)CC(C)(C)C(F)(F)F + chlorine (ClCl) ⇌ CC(C)(CC(=O)CCl)C(F)(F)F + hydrogen chloride (Cl)	-101.0
CC(=O)CC(C)(C)C(F)(F)F + methylamine (CN) ⇌ CN=C(C)CC(C)(C)C(F)(F)F + water (O)	1.4
CC(=O)CC(C)(C)C(F)(F)F + chlorine (ClCl) ⇌ CC(=O)CC(C)(CCl)C(F)(F)F + hydrogen chloride (Cl)	-110.5
CC(=O)CC(C)(C)C(F)(F)F + hydrogen ([H][H]) ⇌ CC(O)CC(C)(C)C(F)(F)F	-54.8
CC(=O)CC(C)(C)CN + hydrogen ([H][H]) ⇌ CC(O)CC(C)(C)CN	-62.2
CC(=O)CC(C)(C)CN + hydrogen cyanide (C#N) ⇌ CC(O)(C#N)CC(C)(C)CN	-55.1
CC(=O)CC(C)(C)CN + methylamine (CN) ⇌ CN=C(C)CC(C)(C)CN + water (O)	0.9
CC(=O)CC(C)(C)CN + chlorine (ClCl) ⇌ CC(=O)C(Cl)C(C)(C)CN + hydrogen chloride (Cl)	-117.9
CC(=O)CC(C)(C)N + hydrogen ([H][H]) ⇌ CC(O)CC(C)(C)N	-65.7
CC(=O)CC(C)(C)N + water (O) ⇌ CC(C)(N)CC(C)(O)O	-27.0
CC(=O)CC(C)(C)N + methane (C) ⇌ acetaldehyde (CC=O) + CCC(C)(C)N	45.6
CC(=O)CC(C)(C)N + chlorine (ClCl) ⇌ CC(C)(N)CC(=O)CCl + hydrogen chloride (Cl)	-104.3
CC(=O)CC(C)(C)O + hydroxylamine (NO) ⇌ CC(CC(C)(C)O)=NO + water (O)	-40.2
CC(=O)CC(C)(C)O + hydrogen ([H][H]) ⇌ CC(O)CC(C)(C)O	-54.4
CC(=O)CC(C)(C)O + chlorine (ClCl) ⇌ CC(C)(O)CC(=O)CCl + hydrogen chloride (Cl)	-101.7
CC(=O)CC(C)(C)O + hydrogen cyanide (C#N) ⇌ CC(C)(O)CC(C)(O)C#N	-33.3
CC(=O)CC(C)(C)OC(C)=O + hydroxylamine (NO) ⇌ CC(=O)OC(C)(C)CC(C)=NO + water (O)	-42.3
CC(=O)CC(C)(C)OC(C)=O + methane (C) ⇌ ethane (CC) + CC(=O)OC(C)(C)CC=O	42.2
CC(=O)CC(C)(C)OC(C)=O + hydrogen ([H][H]) ⇌ CC(=O)OC(C)(C)CC(C)O	-59.4
CC(=O)CC(C)(C)OC(C)=O + methane (C) ⇌ ethane (CC) + CC(=O)CC(C)(C)OC=O	40.9
CC(=O)CC(C)(C)S(C)(=O)=O + methane (C) ⇌ ethane (CC) + CC(=O)CC(C)S(C)(=O)=O	15.8
CC(=O)CC(C)(C)S(C)(=O)=O + methanol (CO) ⇌ COC(C)(O)CC(C)(C)S(C)(=O)=O	-31.1
CC(=O)CC(C)(C)S(C)(=O)=O + methylamine (CN) ⇌ CN=C(C)CC(C)(C)S(C)(=O)=O + water (O)	-2.8
CC(=O)CC(C)(C)S(C)(=O)=O + water (O) ⇌ CC(O)(O)CC(C)(C)S(C)(=O)=O	-21.4